A relaxed molecule, calculated positions (Å). Atoms in the order of the SMILES, hydrogens last

Positions:
C1 0.047 -1.208 -0.522
S2 -0.675 0.148 0.335
O3 -0.886 -0.225 1.701
O4 -1.755 0.671 -0.445
C5 0.569 1.421 0.362
S6 2.038 1.329 -0.270
H7 -0.733 -1.966 -0.522
H8 0.292 -0.909 -1.536
H9 0.922 -1.556 0.016
H10 0.181 2.294 0.884

Bonds of each atom but hydrogen, with their lengths:
C1: S2 1.759, H7 1.088, H8 1.085, H9 1.085
S2: C1 1.759, O3 1.432, O4 1.431, C5 1.780
O3: S2 1.432
O4: S2 1.431
C5: S2 1.780, S6 1.602, H10 1.089
S6: C5 1.602

Double bonds: S2=O3, S2=O4, C5=S6

SMILES: CS(=O)(=O)C=S